Calculated geometry and vibrations (isolated molecules, Å, at the energy minimum)

CSCS(C)(=O)=O, C3H8O2S2:

Harmonic vibrations (cm^-1): 64, 119, 169, 180, 193, 235, 292, 322, 368, 450, 513, 681, 718, 760, 800, 849, 970, 977, 989, 1012, 1140, 1184, 1238, 1348, 1355, 1377, 1416, 1458, 1467, 1472, 1499, 3054, 3062, 3064, 3135, 3147, 3170, 3172, 3182
Zero-point energy: 72.3 kcal/mol
Entropy at 298.15 K (vibrations below 60 cm^-1 counted as 60): 388.2 J/(mol K)
Rotational constants (GHz): 3.344, 1.225, 1.152

15
CSCS(C)(=O)=O
S 0.74 -1.06 -0.17
H 2.19 -1.29 1.60
C -2.28 0.86 0.08
C 1.86 -0.42 1.03
H -0.44 -0.00 -1.86
C 0.19 0.39 -1.06
H -2.21 -0.08 0.61
H 1.08 0.84 -1.51
O 1.48 -1.86 -1.10
S -0.65 1.63 -0.08
H 1.34 0.28 1.67
H 2.70 0.04 0.53
H -2.72 0.72 -0.90
H -2.88 1.57 0.65
O -0.39 -1.62 0.52

CSCSC, C3H8S2:

Harmonic vibrations (cm^-1): 67, 129, 160, 175, 191, 293, 342, 669, 717, 749, 776, 816, 973, 979, 981, 1011, 1185, 1232, 1351, 1356, 1433, 1472, 1474, 1493, 1496, 3043, 3043, 3055, 3118, 3133, 3133, 3150, 3150
Zero-point energy: 66.3 kcal/mol
Entropy at 298.15 K (vibrations below 60 cm^-1 counted as 60): 355.1 J/(mol K)
Rotational constants (GHz): 5.383, 1.811, 1.704

13
CSCSC
H 0.02 1.21 -1.65
C 0.08 -2.18 0.02
S -1.10 0.99 0.46
H -0.01 -2.59 1.03
S 1.30 -0.86 -0.02
H -1.37 2.30 -1.49
H 0.25 -0.14 2.02
C -0.50 1.89 -0.98
H -0.89 -1.82 -0.32
H 0.16 2.70 -0.69
H 0.43 -2.96 -0.65
H 1.17 1.14 1.22
C 0.47 0.33 1.06

CSCSCBr, C3H7BrS2:

Harmonic vibrations (cm^-1): 39, 68, 135, 163, 191, 239, 306, 349, 583, 670, 722, 760, 772, 788, 864, 979, 995, 1137, 1188, 1213, 1243, 1355, 1431, 1433, 1474, 1494, 3044, 3062, 3101, 3127, 3134, 3152, 3185
Zero-point energy: 60.6 kcal/mol
Entropy at 298.15 K (vibrations below 60 cm^-1 counted as 60): 395.7 J/(mol K)
Rotational constants (GHz): 3.105, 0.671, 0.604

13
CSCSCBr
H -0.98 -2.63 1.08
C 0.16 0.99 -1.98
S -1.28 -0.31 0.85
C 0.06 0.90 0.76
H -0.43 1.87 0.67
H 0.75 0.82 -2.88
H -0.69 0.30 -1.97
H 0.62 0.87 1.69
S 1.24 0.67 -0.58
H 0.47 -1.86 0.37
Br 0.59 -1.85 2.85
C -0.32 -1.78 1.11
H -0.19 2.02 -1.97

CSCSCC#N, C4H7NS2:

Harmonic vibrations (cm^-1): 39, 64, 129, 156, 176, 210, 304, 341, 353, 501, 669, 720, 747, 771, 810, 892, 944, 980, 998, 1176, 1220, 1238, 1270, 1356, 1435, 1452, 1474, 1494, 2293, 3045, 3060, 3070, 3125, 3136, 3136, 3152
Zero-point energy: 65.7 kcal/mol
Entropy at 298.15 K (vibrations below 60 cm^-1 counted as 60): 396.5 J/(mol K)
Rotational constants (GHz): 3.103, 1.083, 0.927

14
CSCSCC#N
C -0.28 -1.05 -0.38
H -1.32 -1.12 -0.69
C -1.11 0.97 1.28
S -0.20 -0.59 1.36
N -3.56 0.58 0.46
H -1.10 1.40 2.28
H 2.83 0.56 -1.59
S 0.52 0.09 -1.53
H -0.61 1.64 0.59
H 2.34 0.09 0.05
C -2.49 0.77 0.84
H 2.56 -1.16 -1.21
C 2.23 -0.14 -1.01
H 0.18 -2.03 -0.45

CSCSCC(=O)O, C4H8O2S2:

Harmonic vibrations (cm^-1): 27, 43, 74, 144, 162, 181, 228, 292, 340, 404, 508, 626, 658, 671, 723, 765, 795, 825, 896, 915, 979, 996, 1140, 1182, 1216, 1234, 1281, 1353, 1380, 1438, 1442, 1473, 1494, 1820, 3045, 3046, 3068, 3129, 3135, 3144, 3151, 3768
Zero-point energy: 76.0 kcal/mol
Entropy at 298.15 K (vibrations below 60 cm^-1 counted as 60): 419.6 J/(mol K)
Rotational constants (GHz): 2.594, 0.770, 0.720

16
CSCSCC(=O)O
H -1.15 0.10 -0.83
C 1.26 -0.16 0.65
O 0.58 2.53 -0.83
H -1.00 3.33 -2.26
O -1.45 2.63 -1.78
H -2.16 1.19 0.11
H -0.50 -2.38 1.19
H 1.86 -0.44 1.51
C 0.39 -2.77 0.72
S -0.26 0.53 1.35
H 1.77 0.61 0.09
H 1.14 -3.03 1.47
C -0.54 2.12 -0.92
C -1.13 0.96 -0.16
S 1.05 -1.57 -0.45
H 0.14 -3.66 0.15

CSCSCC(N)=O, C4H9NOS2:

Harmonic vibrations (cm^-1): 35, 46, 74, 135, 150, 173, 222, 305, 338, 359, 424, 529, 554, 666, 687, 724, 765, 805, 816, 885, 915, 978, 997, 1087, 1169, 1199, 1240, 1253, 1353, 1386, 1429, 1467, 1474, 1494, 1634, 1763, 3042, 3064, 3070, 3131, 3137, 3137, 3149, 3596, 3729
Zero-point energy: 83.8 kcal/mol
Entropy at 298.15 K (vibrations below 60 cm^-1 counted as 60): 425.4 J/(mol K)
Rotational constants (GHz): 2.983, 0.774, 0.679

17
CSCSCC(N)=O
C -1.04 -2.62 1.57
S -1.39 -1.80 0.01
O -0.29 1.37 -2.16
H 2.14 2.76 -0.74
H -0.05 -2.33 1.93
S 0.44 0.43 1.01
H -1.06 -3.69 1.38
H -1.58 0.53 -0.29
H 1.05 3.44 -1.88
H 0.97 -0.60 -1.08
C 1.22 0.35 -0.62
C 0.72 1.48 -1.49
H 2.30 0.41 -0.45
C -1.23 -0.09 0.54
N 1.46 2.62 -1.46
H -1.80 -2.37 2.31
H -1.85 0.09 1.41